Calculated bond dissociation enthalpy by substituent (gas phase, 298.15 K, from a machine-learned potential, ±2 kJ/mol)

| substituent | molecule | product | bond dissociation enthalpy (kJ/mol) |
| --- | --- | --- | --- |
| 4-methoxyphenyl | COc1ccc(C(O)C(C)=O)cc1 | COc1ccc([CH]O)cc1 + C[C]=O | 297 |
| 4-nitrophenyl | CC(=O)C(O)c1ccc([N+](=O)[O-])cc1 | C[C]=O + O=[N+]([O-])c1ccc([CH]O)cc1 | 283 |
| trimethylsilyl | CC(=O)C(O)[Si](C)(C)C | C[C]=O + C[Si](C)(C)[CH]O | 333 |
| tert-butyl | CC(=O)C(O)C(C)(C)C | C[C]=O + CC(C)(C)[CH]O | 335 |
| 4-aminophenyl | CC(=O)C(O)c1ccc(N)cc1 | C[C]=O + Nc1ccc([CH]O)cc1 | 297 |
| H | CC(=O)CO | C[C]=O + [CH2]O | 345 |
| chloro | CC(=O)C(O)Cl | C[C]=O + O[CH]Cl | 338 |
| phenoxy | CC(=O)C(O)Oc1ccccc1 | C[C]=O + O[CH]Oc1ccccc1 | 342 |

| substituent | molecule | product | bond dissociation enthalpy (kJ/mol) |
| --- | --- | --- | --- |
| tert-butyl | CC(C)(C)CNS(=O)(=O)CC(C)(C)C | CC(C)(C)[CH]S(=O)(=O)NCC(C)(C)C + [H] | 413 |
| chloro | CC(C)(C)CS(=O)(=O)NCCl | CC(C)(C)[CH]S(=O)(=O)NCCl + [H] | 413 |
| amino | CC(C)(C)CS(=O)(=O)NCN | CC(C)(C)[CH]S(=O)(=O)NCN + [H] | 418 |
| benzyl | CC(C)(C)CS(=O)(=O)NCCc1ccccc1 | CC(C)(C)[CH]S(=O)(=O)NCCc1ccccc1 + [H] | 413 |
| acetamido | CC(=O)NCNS(=O)(=O)CC(C)(C)C | CC(=O)NCNS(=O)(=O)[CH]C(C)(C)C + [H] | 416 |
| acetoxy | CC(=O)OCNS(=O)(=O)CC(C)(C)C | CC(=O)OCNS(=O)(=O)[CH]C(C)(C)C + [H] | 418 |
| methyl | CCNS(=O)(=O)CC(C)(C)C | CCNS(=O)(=O)[CH]C(C)(C)C + [H] | 415 |
| carbamoyl | CC(C)(C)CS(=O)(=O)NCC(N)=O | CC(C)(C)[CH]S(=O)(=O)NCC(N)=O + [H] | 415 |